## Reaction enthalpies from bond strengths (computed, gas phase, 298.15 K, bond dissociation enthalpies in kJ/mol, ±2 kJ/mol)

C=CC(CC(C)=O)OCC=CBr + hydrogen sulfide, S -> CC(=O)CS + C=CCOCC=CBr; broken C-C in C=CC(CC(C)=O)OCC=CBr 285.7, S-H in hydrogen sulfide, S 380.5; formed C-S in CC(=O)CS 285.9, C-H in C=CCOCC=CBr 339.5; ΔH 666.2 - 625.4 = 40.8 kJ/mol